Calculated proton affinities (isolated molecules, 298.15 K, ±0.4 kcal/mol)

OB(O)C=Cc1ccccc1:

| ion formed | atom | proton affinity (kcal/mol) |
| --- | --- | --- |
| OB([OH2+])C=Cc1ccccc1 | O | 190.6 |

OB(O)C=Cc1cccs1:

| ion formed | atom | proton affinity (kcal/mol) |
| --- | --- | --- |
| OB([OH2+])C=Cc1cccs1 | O | 188.9 |

OB(O)C=Cc1ccncc1:

| ion formed | atom | proton affinity (kcal/mol) |
| --- | --- | --- |
| OB(O)C=Cc1cc[nH+]cc1 | N | 227.2 |
| OB([OH2+])C=Cc1ccncc1 | O | 181.2 |

OC=CBr:

| ion formed | atom | proton affinity (kcal/mol) |
| --- | --- | --- |
| [OH2+]C=CBr | O | 169.7 |

OC=CC(F)(F)F:

| ion formed | atom | proton affinity (kcal/mol) |
| --- | --- | --- |
| [OH2+]C=CC(F)(F)F | O | 164.5 |

OC=CC(F)F:

| ion formed | atom | proton affinity (kcal/mol) |
| --- | --- | --- |
| [OH2+]C=CC(F)F | O | 171.4 |

OC=CC1CC1:

| ion formed | atom | proton affinity (kcal/mol) |
| --- | --- | --- |
| [OH2+]C=CC1CC1 | O | 181.8 |

OC=CC1CO1:

| ion formed | atom | proton affinity (kcal/mol) |
| --- | --- | --- |
| OC=CC1C[OH+]1 | O | 197.1 |

OC=CCCO:

| ion formed | atom | proton affinity (kcal/mol) |
| --- | --- | --- |
| OC=CCC[OH2+] | O | 200.6 |

OC=CCF:

| ion formed | atom | proton affinity (kcal/mol) |
| --- | --- | --- |
| [OH2+]C=CCF | O | 180.7 |

OC=CCO:

| ion formed | atom | proton affinity (kcal/mol) |
| --- | --- | --- |
| OC=CC[OH2+] | O | 194.2 |